Conformers, calculated (gas phase, atoms numbered as in the SMILES, hydrogens last, ±0.004 eV)

**C#C[C@H]1CC[C@@](N)([C@@H](CS)c2nncnc2S(N)(=O)=O)NCN1**

| conformer | shape | relative energy (eV) |
| --- | --- | --- |
| 1 | C5-C6-N7-H30 66°; C5-C6-C8-C9 -175°; C6-C8-C9-S10 -165°; C8-C9-S10-H35 64°; C6-C8-C11-N12 -53°; hydrogen bond N7-H···N12 2.23 Å; hydrogen bond N7-H···N23 2.27 Å | 0.000 |
| 2 | C5-C6-N7-H30 65°; C5-C6-C8-C9 70°; C6-C8-C9-S10 -115°; C8-C9-S10-H35 -56°; C6-C8-C11-N12 -67°; hydrogen bond N21-H···N12 2.24 Å | 0.144 |
| 3 | C5-C6-N7-H30 -50°; C5-C6-C8-C9 80°; C6-C8-C9-S10 -78°; C8-C9-S10-H35 -64°; C6-C8-C11-N12 -69°; hydrogen bond N18-H···N7 2.03 Å; hydrogen bond N21-H···N12 2.29 Å | 0.154 |
| 4 | C5-C6-N7-H30 179°; C5-C6-C8-C9 180°; C6-C8-C9-S10 66°; C8-C9-S10-H35 45°; C6-C8-C11-N12 -56° | 0.196 |
| 5 | C5-C6-N7-H30 -175°; C5-C6-C8-C9 -45°; C6-C8-C9-S10 -78°; C8-C9-S10-H35 50°; C6-C8-C11-N12 -75°; hydrogen bond N21-H···O20 2.21 Å | 0.242 |

**C#C[C@H]1CC[C@H](NC(=O)N[C@@H]2CCCN2)CC[C@@H]1F**

| conformer | shape | relative energy (eV) |
| --- | --- | --- |
| 1 | C5-C6-N7-C8 77°; C6-N7-C8-O9 13°; N7-C8-N10-C11 -168°; C8-N10-C11-C12 -74° | 0.000 |
| 2 | C5-C6-N7-C8 -71°; C6-N7-C8-O9 4°; N7-C8-N10-C11 -25°; C8-N10-C11-C12 -167°; hydrogen bond N7-H···N15 2.10 Å | 0.001 |
| 3 | C5-C6-N7-C8 80°; C6-N7-C8-O9 -9°; N7-C8-N10-C11 168°; C8-N10-C11-C12 -77° | 0.028 |
| 4 | C5-C6-N7-C8 72°; C6-N7-C8-O9 10°; N7-C8-N10-C11 -168°; C8-N10-C11-C12 -68° | 0.051 |
| 5 | C5-C6-N7-C8 73°; C6-N7-C8-O9 11°; N7-C8-N10-C11 -168°; C8-N10-C11-C12 -68° | 0.070 |

**C#C[C@H]1CC[C@@H](NC(=O)N[C@H]2CCCN2)CC[C@@H]1F**

| conformer | shape | relative energy (eV) |
| --- | --- | --- |
| 1 | C5-C6-N7-C8 -72°; C6-N7-C8-O9 -9°; N7-C8-N10-C11 23°; C8-N10-C11-C12 168°; hydrogen bond N7-H···N15 2.10 Å | 0.000 |
| 2 | C5-C6-N7-C8 -161°; C6-N7-C8-O9 9°; N7-C8-N10-C11 -25°; C8-N10-C11-C12 -52°; hydrogen bond N7-H···N15 2.07 Å | 0.046 |
| 3 | C5-C6-N7-C8 -71°; C6-N7-C8-O9 -10°; N7-C8-N10-C11 24°; C8-N10-C11-C12 177°; hydrogen bond N7-H···N15 2.06 Å | 0.089 |
| 4 | C5-C6-N7-C8 -75°; C6-N7-C8-O9 -13°; N7-C8-N10-C11 167°; C8-N10-C11-C12 85° | 0.127 |
| 5 | C5-C6-N7-C8 -73°; C6-N7-C8-O9 -12°; N7-C8-N10-C11 169°; C8-N10-C11-C12 67° | 0.172 |